Reaction energies (calculated, gas phase, 298.15 K, ±0.019 to 0.05 eV)

| reaction | type | ΔH (eV) |
| --- | --- | --- |
| C=Cc1nccc2c[nH]nc12 + Cl = CC(Cl)c1nccc2c[nH]nc12 | addition of hydrogen chloride to the C=C bond | -0.586 |
| C=Cc1nccc2c[nH]nc12 + O[N+](=O)[O-] = C=Cc1ncc([N+](=O)[O-])c2c[nH]nc12 + O | nitration of the aromatic ring with nitric acid | -1.322 |
| C=Cc1nccc2c[nH]nc12 + Cl = ClCCc1nccc2c[nH]nc12 | addition of hydrogen chloride to the C=C bond | -0.569 |
| C=Cc1nccc2c[nH]nc12 + O = OCCc1nccc2c[nH]nc12 | addition of water to the C=C bond | -0.434 |
| CC(=O)Nc1ccnc(C(C)(C)C)c1 + C = CC + CC(=O)Nc1ccnc(C(C)C)c1 | exchange of groups with methane | 0.186 |
| CC(=O)Nc1ccnc(C(C)(C)C)c1 + ClCl = CC(=O)Nc1cc(C(C)(C)C)ncc1Cl + Cl | chlorination of the aromatic ring | -1.266 |
| CC(=O)Nc1ccnc(C(C)(C)C)c1 + O = CC(=O)O + CC(C)(C)c1cc(N)ccn1 | hydrolysis of the C(=O)-N bond | 0.011 |
| CC(=O)Nc1ccnc(C(C)(C)C)c1 + O[N+](=O)[O-] = CC(=O)Nc1ccnc(C(C)(C)C)c1[N+](=O)[O-] + O | nitration of the aromatic ring with nitric acid | -0.963 |
| NNCOc1ccc(C=C(SCO)C(F)F)s1 + O[N+](=O)[O-] = NNCOc1sc(C=C(SCO)C(F)F)cc1[N+](=O)[O-] + O | nitration of the aromatic ring with nitric acid | -1.114 |
| NNCOc1ccc(C=C(SCO)C(F)F)s1 + Cl = NNCOc1ccc(C(Cl)C(SCO)C(F)F)s1 | addition of hydrogen chloride to the C=C bond | -0.619 |
| NNCOc1ccc(C=C(SCO)C(F)F)s1 + C = CC(=Cc1ccc(OCNN)s1)SCO + FCF | exchange of groups with methane | 0.244 |
| NNCOc1ccc(C=C(SCO)C(F)F)s1 + O = NNCOc1ccc(CC(O)(SCO)C(F)F)s1 | addition of water to the C=C bond | -0.396 |
| CC(=O)N1CCC(N)CC1 + ClCl = CC(=O)N1CCC(N)C(Cl)C1 + Cl | chlorination of a saturated carbon | -1.390 |
| CC(=O)N1CCC(N)CC1 + ClCl = NC1CCN(C(=O)CCl)CC1 + Cl | chlorination of a saturated carbon | -1.096 |
| CC(=O)N1CCC(N)CC1 + C = CC + NC1CCN(C=O)CC1 | exchange of groups with methane | 0.272 |
| CCC=CF + ClCl = FC=CCCCl + Cl | chlorination of a saturated carbon | -1.242 |
| CCC=CF + BrBr = CCC(Br)C(F)Br | addition of bromine to the C=C bond | -1.210 |
| CCC=CF + C = C=CF + CCC | exchange of groups with methane | 0.187 |
| CCC=CF + Cl = CCC(Cl)CF | addition of hydrogen chloride to the C=C bond | -0.672 |
| COC(C)CCN + ClCl = CC(CCN)OCCl + Cl | chlorination of a saturated carbon | -1.460 |
| COC(C)CCN + ClCl = COC(CCl)CCN + Cl | chlorination of a saturated carbon | -1.198 |
| COC(C)CCN + C = CC + COCCCN | exchange of groups with methane | 0.227 |
| COC(C)CCN + C = CCCN + CCOC | exchange of groups with methane | 0.230 |
| COC(=O)CC(=O)SC + OO = COC(=O)CC(=O)S(C)=O + O | oxidation of the sulfur atom with hydrogen peroxide | -1.878 |
| COC(=O)CC(=O)SC + C = CCC(=O)OC + CSC=O | exchange of groups with methane | 0.267 |
| COC(=O)CC(=O)SC + O = CO + CSC(=O)CC(=O)O | hydrolysis of the C(=O)-O bond | 0.224 |
| COC(=O)CC(=O)SC + ClCl = CSC(=O)CC(=O)OCCl + Cl | chlorination of a saturated carbon | -1.216 |
| NC(=O)c1cccc2ccc(N)cc12 + O = N + Nc1ccc2cccc(C(=O)O)c2c1 | hydrolysis of the C(=O)-N bond | 0.018 |
| NC(=O)c1cccc2ccc(N)cc12 + ClCl = NC(=O)c1cccc2c(Cl)cc(N)cc12 + Cl | chlorination of the aromatic ring | -1.259 |
| NC(=O)c1cccc2ccc(N)cc12 + ClCl = NC(=O)c1ccc(Cl)c2ccc(N)cc12 + Cl | chlorination of the aromatic ring | -1.275 |
| NC(=O)c1cccc2ccc(N)cc12 + O[N+](=O)[O-] = NC(=O)c1ccc([N+](=O)[O-])c2ccc(N)cc12 + O | nitration of the aromatic ring with nitric acid | -1.154 |
| CN(C)COC(=N)Cc1ccco1 + C = CC(=N)OCN(C)C + Cc1ccco1 | exchange of groups with methane | 0.078 |
| CN(C)COC(=N)Cc1ccco1 + C = CCc1ccco1 + CN(C)COC=N | exchange of groups with methane | 0.348 |
| CN(C)COC(=N)Cc1ccco1 + O[N+](=O)[O-] = CN(C)COC(=N)Cc1cc([N+](=O)[O-])co1 + O | nitration of the aromatic ring with nitric acid | -1.167 |
| CN(C)COC(=N)Cc1ccco1 + O[N+](=O)[O-] = CN(C)COC(=N)Cc1ccc([N+](=O)[O-])o1 + O | nitration of the aromatic ring with nitric acid | -1.078 |
| CCCC(CCOC(C)=O)C(C)(C)C + C = CC(C)C + CCCC(C)CCOC(C)=O | exchange of groups with methane | 0.019 |
| CCCC(CCOC(C)=O)C(C)(C)C + ClCl = CCC(Cl)C(CCOC(C)=O)C(C)(C)C + Cl | chlorination of a saturated carbon | -1.347 |
| CCCC(CCOC(C)=O)C(C)(C)C + O = CC(=O)O + CCCC(CCO)C(C)(C)C | hydrolysis of the C(=O)-O bond | 0.191 |
| CCCC(CCOC(C)=O)C(C)(C)C + ClCl = CC(=O)OCCC(CCCCl)C(C)(C)C + Cl | chlorination of a saturated carbon | -1.246 |
| CC(=O)N1CCOC(C(F)(F)F)C1 + ClCl = CC(=O)N1CC(C(F)(F)F)OCC1Cl + Cl | chlorination of a saturated carbon | -1.347 |
| CC(=O)N1CCOC(C(F)(F)F)C1 + ClCl = O=C(CCl)N1CCOC(C(F)(F)F)C1 + Cl | chlorination of a saturated carbon | -1.081 |
| CC(=O)N1CCOC(C(F)(F)F)C1 + C = CC(=O)N1CCOC(C)C1 + FC(F)F | exchange of groups with methane | 0.148 |
| CC(=O)N1CCOC(C(F)(F)F)C1 + C = CC + O=CN1CCOC(C(F)(F)F)C1 | exchange of groups with methane | 0.304 |
| O=C(O)c1cccnc1Cl + O[N+](=O)[O-] = O=C(O)c1c([N+](=O)[O-])ccnc1Cl + O | nitration of the aromatic ring with nitric acid | -0.995 |
| O=C(O)c1cccnc1Cl = Clc1ccccn1 + O=C=O | loss of carbon dioxide | -0.455 |
| O=C(O)c1cccnc1Cl + ClCl = O=C(O)c1c(Cl)ccnc1Cl + Cl | chlorination of the aromatic ring | -1.145 |
| O=C(O)c1cccnc1Cl + ClCl = O=C(O)c1cc(Cl)cnc1Cl + Cl | chlorination of the aromatic ring | -1.180 |